# Calculated tautomers (gas phase, 298.15 K, ±0.5 kcal/mol)

tautomer A,tautomer B,ΔH (A to B) (kcal/mol),ΔG (A to B) (kcal/mol),B at equilibrium (%)
NCCOC(=O)C(O)[N+](=O)[O-],NCCOC(=O)C(O)=[N+]([O-])O,11.8,11.9,<1
NCCOC(=O)C(O)[N+](=O)[O-],NCCOC(O)C(=O)[N+](=O)[O-],17.3,18.1,<1
NCCOC(=O)C(O)[N+](=O)[O-],NCCOC(O)=C(O)[N+](=O)[O-],16.1,17.0,<1